Enthalpies of homolysis of C#CC1CCCCC1C(F)(F)F, computed (gas phase, 298.15 K, from a machine-learned potential, ±2 kJ/mol)

bond,radicals formed,enthalpy of homolysis (kJ/mol)
C-C,[C]#C + FC(F)(F)C1[CH]CCCC1,513
C-C,C#CC1[CH]CCCC1 + F[C](F)F,416
C-F,C#CC1CCCCC1[C](F)F + [F],529
C-H,[C]#CC1CCCCC1C(F)(F)F + [H],557
C-H,C#C[C]1CCCCC1C(F)(F)F + [H],368
C-H,C#CC1[CH]CCCC1C(F)(F)F + [H],421
C-H,C#CC1C[CH]CCC1C(F)(F)F + [H],417
C-H,C#CC1CC[CH]CC1C(F)(F)F + [H],415
C-H,C#CC1CCC[CH]C1C(F)(F)F + [H],419
C-H,C#CC1CCCC[C]1C(F)(F)F + [H],416